Conformers (computed, gas phase, atoms numbered as in the SMILES, hydrogens last, ±0.4 kJ/mol):

C[S@@](=O)/C(=C/C(=O)O)C1CC1:

conformer	shape	ΔE (kJ/mol)
1	C1-S2-C4-C5 -103°; C4-C5-C6-O7 3°; C5-C6-O8-H16 -180°; S2-C4-C9-C10 68°	0.0
2	C1-S2-C4-C5 -108°; C4-C5-C6-O7 -4°; C5-C6-O8-H16 179°; S2-C4-C9-C10 146°	5.0
3	C1-S2-C4-C5 -106°; C4-C5-C6-O7 -174°; C5-C6-O8-H16 179°; S2-C4-C9-C10 75°	7.2
4	C1-S2-C4-C5 99°; C4-C5-C6-O7 -3°; C5-C6-O8-H16 180°; S2-C4-C9-C10 -56°	7.5
5	C1-S2-C4-C5 101°; C4-C5-C6-O7 3°; C5-C6-O8-H16 -180°; S2-C4-C9-C10 137°	11.8

C#CCC[C@@](N)(O)CF:

conformer	shape	ΔE (kJ/mol)
1	C2-C3-C4-C5 75°; C3-C4-C5-N6 -72°; C4-C5-N6-H15 45°; C4-C5-O7-H17 76°; C4-C5-C8-F9 -69°	0.0
2	C2-C3-C4-C5 -177°; C3-C4-C5-N6 -60°; C4-C5-N6-H15 71°; C4-C5-O7-H17 172°; C4-C5-C8-F9 -176°	0.7
3	C2-C3-C4-C5 -175°; C3-C4-C5-N6 59°; C4-C5-N6-H15 67°; C4-C5-O7-H17 172°; C4-C5-C8-F9 -174°	2.1
4	C2-C3-C4-C5 -174°; C3-C4-C5-N6 59°; C4-C5-N6-H15 53°; C4-C5-O7-H17 69°; C4-C5-C8-F9 -63°	2.5
5	C2-C3-C4-C5 82°; C3-C4-C5-N6 58°; C4-C5-N6-H15 55°; C4-C5-O7-H17 74°; C4-C5-C8-F9 -66°	4.1

CS/C=N/OC(=O)CCF:

conformer	shape	ΔE (kJ/mol)
1	C1-S2-C3-N4 0°; C3-N4-O5-C6 179°; N4-O5-C6-O7 0°; O5-C6-C8-C9 -179°; C6-C8-C9-F10 -180°	0.0
2	C1-S2-C3-N4 0°; C3-N4-O5-C6 165°; N4-O5-C6-O7 -4°; O5-C6-C8-C9 142°; C6-C8-C9-F10 -70°	0.2
3	C1-S2-C3-N4 0°; C3-N4-O5-C6 180°; N4-O5-C6-O7 -180°; O5-C6-C8-C9 -180°; C6-C8-C9-F10 -180°	1.3
4	C1-S2-C3-N4 0°; C3-N4-O5-C6 180°; N4-O5-C6-O7 -177°; O5-C6-C8-C9 171°; C6-C8-C9-F10 -74°	5.1
5	C1-S2-C3-N4 0°; C3-N4-O5-C6 177°; N4-O5-C6-O7 178°; O5-C6-C8-C9 81°; C6-C8-C9-F10 -180°	6.8

CS/C=N\OC(=O)CCF:

conformer	shape	ΔE (kJ/mol)
1	C1-S2-C3-N4 -180°; C3-N4-O5-C6 -180°; N4-O5-C6-O7 180°; O5-C6-C8-C9 -180°; C6-C8-C9-F10 -180°	0.0
2	C1-S2-C3-N4 -180°; C3-N4-O5-C6 -180°; N4-O5-C6-O7 0°; O5-C6-C8-C9 -180°; C6-C8-C9-F10 -180°	0.5
3	C1-S2-C3-N4 -179°; C3-N4-O5-C6 178°; N4-O5-C6-O7 177°; O5-C6-C8-C9 -170°; C6-C8-C9-F10 74°	3.2

CC(=O)OC/C=N/CC(F)(F)F:

conformer	shape	ΔE (kJ/mol)
1	C1-C2-O4-C5 171°; C2-O4-C5-C6 -75°; O4-C5-C6-N7 1°; C6-N7-C8-C9 126°; N7-C8-C9-F10 -62°	0.0
2	C1-C2-O4-C5 177°; C2-O4-C5-C6 80°; O4-C5-C6-N7 132°; C6-N7-C8-C9 126°; N7-C8-C9-F10 -61°	0.8
3	C1-C2-O4-C5 177°; C2-O4-C5-C6 80°; O4-C5-C6-N7 132°; C6-N7-C8-C9 -119°; N7-C8-C9-F10 61°	1.4
4	C1-C2-O4-C5 -179°; C2-O4-C5-C6 171°; O4-C5-C6-N7 137°; C6-N7-C8-C9 -118°; N7-C8-C9-F10 -180°	3.1
5	C1-C2-O4-C5 179°; C2-O4-C5-C6 172°; O4-C5-C6-N7 137°; C6-N7-C8-C9 126°; N7-C8-C9-F10 -61°	3.2

CC(=O)OC/C=N\CC(F)(F)F:

conformer	shape	ΔE (kJ/mol)
1	C1-C2-O4-C5 180°; C2-O4-C5-C6 -79°; O4-C5-C6-N7 127°; C6-N7-C8-C9 89°; N7-C8-C9-F10 57°	0.0
2	C1-C2-O4-C5 -178°; C2-O4-C5-C6 79°; O4-C5-C6-N7 -126°; C6-N7-C8-C9 177°; N7-C8-C9-F10 -60°	0.5
3	C1-C2-O4-C5 179°; C2-O4-C5-C6 -67°; O4-C5-C6-N7 -61°; C6-N7-C8-C9 121°; N7-C8-C9-F10 180°	1.7
4	C1-C2-O4-C5 -179°; C2-O4-C5-C6 70°; O4-C5-C6-N7 66°; C6-N7-C8-C9 -173°; N7-C8-C9-F10 -60°	5.3
5	C1-C2-O4-C5 178°; C2-O4-C5-C6 83°; O4-C5-C6-N7 140°; C6-N7-C8-C9 90°; N7-C8-C9-F10 177°	5.9